## Computed enthalpies of isomers (isolated molecules, 298.15 K, ±0.2 kcal/mol)

### C9H14BF3O3

{"isomer": "C=C[C@@H]1CC[C@H](OC(F)(F)F)[C@@H](B(O)O)C1", "enthalpy_above_the_lowest_of_these_kcal_per_mol": 4.0}
{"isomer": "C=C[C@@H]1CC[C@H](OC(F)(F)F)[C@H](B(O)O)C1", "enthalpy_above_the_lowest_of_these_kcal_per_mol": 1.7}
{"isomer": "C=C[C@@H]1CC[C@@H](OC(F)(F)F)[C@@H](B(O)O)C1", "enthalpy_above_the_lowest_of_these_kcal_per_mol": 0.0}
{"isomer": "C=C[C@@H]1CC[C@@H](OC(F)(F)F)[C@H](B(O)O)C1", "enthalpy_above_the_lowest_of_these_kcal_per_mol": 3.9}

### C7H9FN2O3

{"isomer": "CC(=O)N[C@@H]1C(=O)NC(=O)[C@@H]1CF", "enthalpy_above_the_lowest_of_these_kcal_per_mol": 0.3}
{"isomer": "CC(=O)N[C@@H]1C(=O)NC(=O)[C@H]1CF", "enthalpy_above_the_lowest_of_these_kcal_per_mol": 0.0}